Conformers of FC(F)(F)n1cc(/N=C/c2cnns2)c2ccccc21 (calculated, isolated molecules, atoms numbered as in the SMILES, hydrogens last, machine-learned potential, ±0.004 eV):

conformer  shape                                                   energy above the lowest (eV)
1          F1-C2-N5-C6 117°; C6-C7-N8-C9 161°; N8-C9-C10-C11 179°  0.000
2          F1-C2-N5-C6 138°; C6-C7-N8-C9 -36°; N8-C9-C10-C11 179°  0.014
3          F1-C2-N5-C6 98°; C6-C7-N8-C9 36°; N8-C9-C10-C11 3°      0.078